## Conformers (calculated, gas phase, atoms numbered as in the SMILES, hydrogens last, from a machine-learned potential, ±0.1 kcal/mol)

### O=C(O)CCC(=O)Cc1ccc(C(F)(F)F)cc1

conformer	shape	relative energy (kcal/mol)
1	O1-C2-O3-H19 1°; O1-C2-C4-C5 0°; C2-C4-C5-C6 -65°; C4-C5-C6-O7 -34°; C5-C6-C8-C9 52°	0.00
2	O1-C2-O3-H19 -1°; O1-C2-C4-C5 1°; C2-C4-C5-C6 65°; C4-C5-C6-O7 32°; C5-C6-C8-C9 -57°	0.02
3	O1-C2-O3-H19 0°; O1-C2-C4-C5 -12°; C2-C4-C5-C6 -66°; C4-C5-C6-O7 -10°; C5-C6-C8-C9 -62°	0.04
4	O1-C2-O3-H19 1°; O1-C2-C4-C5 0°; C2-C4-C5-C6 -64°; C4-C5-C6-O7 -34°; C5-C6-C8-C9 174°	0.21
5	O1-C2-O3-H19 1°; O1-C2-C4-C5 0°; C2-C4-C5-C6 -63°; C4-C5-C6-O7 -35°; C5-C6-C8-C9 175°	0.24

### O=CCC(=O)CC=O

conformer	shape	relative energy (kcal/mol)
1	O1-C2-C3-C4 -3°; C2-C3-C4-O5 -134°; C3-C4-C6-C7 45°; C4-C6-C7-O8 -2°	0.00
2	O1-C2-C3-C4 4°; C2-C3-C4-O5 109°; C3-C4-C6-C7 -70°; C4-C6-C7-O8 70°	0.87
3	O1-C2-C3-C4 -80°; C2-C3-C4-O5 -144°; C3-C4-C6-C7 -84°; C4-C6-C7-O8 6°	0.99
4	O1-C2-C3-C4 -6°; C2-C3-C4-O5 -106°; C3-C4-C6-C7 -175°; C4-C6-C7-O8 -127°	1.25
5	O1-C2-C3-C4 -2°; C2-C3-C4-O5 -116°; C3-C4-C6-C7 141°; C4-C6-C7-O8 -138°	1.27

### O=CCC(=O)CCc1ccccc1

conformer	shape	relative energy (kcal/mol)
1	O1-C2-C3-C4 -111°; C2-C3-C4-O5 -113°; C3-C4-C6-C7 -128°; C4-C6-C7-C8 61°; C6-C7-C8-C9 -99°	0.00
2	O1-C2-C3-C4 -128°; C2-C3-C4-O5 5°; C3-C4-C6-C7 107°; C4-C6-C7-C8 -59°; C6-C7-C8-C9 98°	0.21
3	O1-C2-C3-C4 -3°; C2-C3-C4-O5 -115°; C3-C4-C6-C7 107°; C4-C6-C7-C8 -61°; C6-C7-C8-C9 97°	0.35
4	O1-C2-C3-C4 -118°; C2-C3-C4-O5 -73°; C3-C4-C6-C7 -175°; C4-C6-C7-C8 -178°; C6-C7-C8-C9 -90°	0.64
5	O1-C2-C3-C4 6°; C2-C3-C4-O5 103°; C3-C4-C6-C7 176°; C4-C6-C7-C8 180°; C6-C7-C8-C9 80°	0.79

### O=CCC(=O)COS(=O)(=O)O

conformer	shape	relative energy (kcal/mol)
1	O1-C2-C3-C4 -9°; C2-C3-C4-O5 -110°; C3-C4-C6-O7 -179°; C4-C6-O7-S8 -69°; C6-O7-S8-O9 -13°; hydrogen bond O11-H···O5 1.81 Å	0.00
2	O1-C2-C3-C4 -130°; C2-C3-C4-O5 -56°; C3-C4-C6-O7 -176°; C4-C6-O7-S8 -70°; C6-O7-S8-O9 -14°; hydrogen bond O11-H···O5 1.81 Å	0.66
3	O1-C2-C3-C4 -13°; C2-C3-C4-O5 -94°; C3-C4-C6-O7 -28°; C4-C6-O7-S8 -114°; C6-O7-S8-O9 170°; hydrogen bond O11-H···O1 1.74 Å	0.72
4	O1-C2-C3-C4 16°; C2-C3-C4-O5 132°; C3-C4-C6-O7 -159°; C4-C6-O7-S8 -79°; C6-O7-S8-O9 -15°; hydrogen bond O11-H···O5 1.80 Å	1.07

### O=CCC(=O)COc1ccccc1

conformer	shape	relative energy (kcal/mol)
1	O1-C2-C3-C4 -7°; C2-C3-C4-O5 118°; C3-C4-C6-O7 -24°; C4-C6-O7-C8 -73°; C6-O7-C8-C9 -180°	0.00
2	O1-C2-C3-C4 -5°; C2-C3-C4-O5 114°; C3-C4-C6-O7 -25°; C4-C6-O7-C8 -73°; C6-O7-C8-C9 2°	0.01
3	O1-C2-C3-C4 6°; C2-C3-C4-O5 -116°; C3-C4-C6-O7 20°; C4-C6-O7-C8 -175°; C6-O7-C8-C9 -2°	0.55
4	O1-C2-C3-C4 -128°; C2-C3-C4-O5 1°; C3-C4-C6-O7 15°; C4-C6-O7-C8 -178°; C6-O7-C8-C9 -2°	1.67

### O=CCC(=O)CS

conformer	shape	relative energy (kcal/mol)
1	O1-C2-C3-C4 83°; C2-C3-C4-O5 100°; C3-C4-C6-S7 -79°; C4-C6-S7-H13 -62°	0.00
2	O1-C2-C3-C4 -144°; C2-C3-C4-O5 -55°; C3-C4-C6-S7 -72°; C4-C6-S7-H13 -63°	0.13
3	O1-C2-C3-C4 132°; C2-C3-C4-O5 -13°; C3-C4-C6-S7 -79°; C4-C6-S7-H13 -62°	0.26
4	O1-C2-C3-C4 -13°; C2-C3-C4-O5 -126°; C3-C4-C6-S7 41°; C4-C6-S7-H13 -89°	0.36
5	O1-C2-C3-C4 -6°; C2-C3-C4-O5 -83°; C3-C4-C6-S7 -44°; C4-C6-S7-H13 -55°	0.47